Geometry (computed, isolated molecules, Å, at the energy minimum)

18
C7H9NS
H -0.31 -0.12 2.45
S -1.69 1.08 0.29
H 1.07 1.38 -3.49
H 1.70 0.42 3.48
C -0.46 0.49 -2.07
C 0.13 -2.02 -0.76
H 0.59 1.96 0.38
H 0.92 -1.54 -1.31
C -0.06 1.27 0.89
C -1.42 -0.07 -1.13
C 0.36 0.96 -2.82
H 0.32 -2.99 -0.33
H -1.85 -1.92 -0.05
H -2.40 -0.10 -1.60
C 0.36 0.58 1.96
N 1.62 0.64 2.50
C -1.06 -1.43 -0.62
H 2.19 1.42 2.22

Structure: C#C[C@@H](C=C)S/C=C/N

18
C7H7NO2S
H -0.39 -0.38 -0.64
C -2.15 0.53 -1.31
C 0.49 -0.64 1.94
N -2.29 -0.40 -2.40
H 3.28 0.13 -0.75
S -0.85 1.46 0.87
O -3.26 -0.23 -3.13
C 0.70 0.73 1.52
H -2.94 1.26 -1.27
H 0.14 -2.80 2.53
O -1.46 -1.29 -2.55
H 2.30 -1.11 0.22
H 0.89 1.36 2.40
C 1.82 0.92 0.53
C -1.11 0.41 -0.48
H 2.02 1.95 0.27
C 0.31 -1.79 2.25
C 2.50 -0.08 -0.03

Structure: C#C[C@@H](C=C)S/C=C/[N+](=O)[O-]